**Geometry and vibrations, computed (isolated molecules, Å, at the energy minimum)**

C=CCCOC(=O)COC, C7H12O3

22
C7H12O3
H 4.03 1.45 0.77
C 0.08 1.13 0.56
C -2.07 0.17 0.65
O -1.10 0.95 -0.06
H -0.54 -2.69 -2.39
H -0.85 -1.53 1.10
C -1.77 -1.32 0.56
O 0.33 0.72 1.66
C -1.66 -1.79 -0.85
O 2.24 2.21 0.25
H 1.15 1.32 -1.26
H 0.31 -2.53 -0.76
H 3.31 0.69 -0.66
H -2.53 -1.64 -1.49
H -2.10 0.50 1.68
C -0.57 -2.37 -1.36
C 1.02 1.90 -0.34
C 3.10 1.10 0.34
H -2.58 -1.84 1.07
H 2.69 0.31 0.97
H 0.53 2.84 -0.61
H -3.01 0.41 0.16

Harmonic vibrations (cm^-1): 24, 53, 58, 91, 130, 147, 179, 231, 273, 342, 365, 414, 448, 513, 589, 644, 714, 859, 873, 917, 939, 972, 997, 1012, 1031, 1046, 1074, 1178, 1185, 1190, 1230, 1246, 1264, 1302, 1320, 1325, 1367, 1404, 1427, 1458, 1468, 1486, 1488, 1498, 1499, 1522, 1697, 1810, 3003, 3007, 3035, 3080, 3090, 3105, 3108, 3138, 3141, 3148, 3150, 3237
Zero-point energy: 116.6 kcal/mol
Entropy at 298.15 K (vibrations below 60 cm^-1 counted as 60): 446.6 J/(mol K)
Rotational constants (GHz): 2.154, 0.743, 0.648

Cc1ccc(C[C@H](O)[C@H](O)CN)cc1, C11H17NO2

31
C11H17NO2
H -0.09 -3.82 -4.29
H -1.72 -4.06 -3.67
H -2.67 -2.47 -2.11
H 1.79 1.19 3.19
C 0.62 -1.88 -2.52
H -0.89 -0.76 1.16
N 1.21 3.05 3.92
C -1.61 -0.78 -1.32
C 0.39 2.08 1.86
H -0.34 -4.67 -2.77
H -2.50 -0.35 -0.86
H 1.66 3.49 1.90
H 0.46 1.82 -0.85
C 0.73 -0.69 -1.82
H 1.20 0.33 0.97
C -0.39 -0.12 -1.20
C -0.70 -3.84 -3.38
H -0.59 2.58 1.92
O 1.32 2.91 1.20
H 1.50 -2.29 -3.00
C 0.22 0.82 1.03
H 1.68 -0.18 -1.75
C -0.26 1.14 -0.39
H 0.38 3.50 4.27
C -1.71 -1.98 -2.03
C 0.87 1.78 3.27
H 0.13 1.19 3.80
C -0.60 -2.54 -2.64
H -1.22 1.65 -0.31
O -0.70 -0.00 1.72
H 1.82 2.90 4.71

Harmonic vibrations (cm^-1): 17, 41, 44, 51, 85, 122, 140, 178, 246, 255, 290, 320, 331, 355, 377, 418, 420, 445, 495, 498, 563, 591, 605, 652, 731, 762, 826, 839, 855, 858, 889, 937, 965, 982, 987, 1003, 1035, 1042, 1064, 1066, 1086, 1117, 1128, 1146, 1176, 1202, 1222, 1230, 1245, 1263, 1303, 1315, 1323, 1329, 1347, 1370, 1386, 1390, 1418, 1425, 1443, 1485, 1495, 1496, 1502, 1506, 1554, 1621, 1659, 1665, 2968, 2996, 3038, 3046, 3049, 3099, 3105, 3114, 3127, 3164, 3166, 3180, 3183, 3516, 3605, 3716, 3801
Zero-point energy: 168.8 kcal/mol
Entropy at 298.15 K (vibrations below 60 cm^-1 counted as 60): 510.6 J/(mol K)
Rotational constants (GHz): 2.131, 0.263, 0.255

Cc1ccc(C[C@H](O)[C@@H](O)CN)cc1, C11H17NO2

31
C11H17NO2
C -0.97 0.43 0.48
C -1.37 1.02 -0.71
C -1.85 -1.67 -0.35
H 1.25 1.18 -0.86
C -0.29 1.22 1.57
H 1.32 -1.11 -0.35
C -1.23 -0.93 0.65
C -1.99 0.28 -1.71
H 1.08 -0.40 1.93
C 2.14 0.76 -0.39
H -0.22 2.27 1.29
C 1.09 0.70 1.95
H 3.01 1.18 -0.90
O 3.45 0.70 1.62
H 2.28 0.98 3.42
H 2.27 2.27 1.13
H -0.95 -1.42 1.58
H -2.74 -1.46 -3.60
C -2.93 -1.88 -2.61
H -4.01 -1.87 -2.46
C 2.23 1.18 1.06
C -2.24 -1.08 -1.55
H -0.89 1.18 2.48
H -1.18 2.08 -0.87
H 2.54 -0.98 -1.40
N 2.23 -0.70 -0.48
H -2.03 -2.73 -0.19
H -2.61 -2.92 -2.61
H -2.28 0.77 -2.64
H 3.55 -0.19 1.25
O 1.34 1.13 3.28

Harmonic vibrations (cm^-1): 16, 32, 46, 70, 104, 142, 168, 224, 253, 283, 301, 321, 326, 377, 400, 409, 419, 487, 494, 526, 573, 603, 651, 660, 722, 772, 815, 841, 856, 859, 880, 926, 957, 966, 988, 1006, 1040, 1046, 1058, 1065, 1081, 1106, 1124, 1137, 1178, 1204, 1227, 1230, 1247, 1277, 1289, 1317, 1328, 1335, 1351, 1358, 1410, 1416, 1418, 1438, 1443, 1454, 1489, 1497, 1502, 1503, 1556, 1620, 1665, 1666, 2994, 3039, 3041, 3044, 3062, 3088, 3098, 3106, 3128, 3163, 3164, 3180, 3182, 3503, 3596, 3721, 3784
Zero-point energy: 169.3 kcal/mol
Entropy at 298.15 K (vibrations below 60 cm^-1 counted as 60): 499.2 J/(mol K)
Rotational constants (GHz): 1.334, 0.383, 0.348